Reaction energies, calculated (isolated molecules, 298.15 K, from a machine-learned potential, ±3 kJ/mol)

{"reaction": "C[N+]([O-])=CS(C)(=O)=O + ClCl (chlorine) = CS(=O)(=O)C=[N+]([O-])CCl + Cl (hydrogen chloride)", "heat_of_reaction_kj_per_mol": -93}
{"reaction": "C[N+]([O-])=CS(C)(=O)=O + ClCl (chlorine) = C[N+]([O-])=CS(=O)(=O)CCl + Cl (hydrogen chloride)", "heat_of_reaction_kj_per_mol": -98}